**Calculated molecules in contact (isolated molecules, best geometry found, against the relaxed molecules far apart, from a machine-learned potential, ±0.004 eV)**

pair,interaction energy (eV),closest contact
C=C(C)[C@@H](C)O with C1CCOC1 (tetrahydrofuran),-0.334,H···O 1.81 Å
C/C=C/CC=O with Fc1ccccc1 (fluorobenzene),-0.217,O···H 2.68 Å
O=CC(=O)CCl with F (hydrogen fluoride),-0.298,O···H 1.76 Å
CC=C=CCl with Cc1ccccc1 (toluene),-0.176,H···H 2.73 Å
CC=O (acetaldehyde) with OC=O,-0.453,O···H 1.74 Å
Cl (hydrogen chloride) with O=c1cccc[nH]1 (2-pyridone),-0.470,H···O 1.55 Å
S/C=C/[C@@H]1CO1 with OC=O,-0.279,S···H 2.35 Å
NC(=S)CCF with F (hydrogen fluoride),-0.498,H···F 1.97 Å